Geometry and vibrations, computed (isolated molecules, Å, at the energy minimum)

O=[N+]([O-])/C(=C/[C@@H]1CNC[C@H]2CCC[C@H]21)n1ncnn1, C11H16N6O2:

Vibrational wavenumbers, cm⁻¹: 23, 38, 46, 64, 71, 83, 109, 147, 168, 181, 225, 262, 313, 349, 374, 398, 423, 427, 454, 527, 560, 595, 643, 656, 671, 713, 736, 760, 794, 810, 836, 841, 856, 899, 907, 917, 932, 957, 976, 985, 1006, 1015, 1028, 1040, 1057, 1073, 1079, 1112, 1143, 1145, 1150, 1181, 1191, 1200, 1218, 1238, 1254, 1259, 1265, 1279, 1285, 1308, 1314, 1319, 1325, 1334, 1335, 1354, 1367, 1374, 1389, 1402, 1429, 1463, 1486, 1488, 1498, 1500, 1503, 1510, 1524, 1611, 1737, 2920, 2941, 3025, 3036, 3050, 3054, 3065, 3075, 3078, 3088, 3092, 3101, 3118, 3185, 3297, 3554
Zero-point energy: 7.823 eV
Entropy at 298.15 K (vibrations below 60 cm^-1 counted as 60): 542.8 J/(mol K)
Rotational constants (GHz): 0.604, 0.281, 0.242

35
O=[N+]([O-])/C(=C/[C@@H]1CNC[C@H]2CCC[C@H]21)n1ncnn1
H -1.47 2.11 -1.44
H -0.57 -3.02 -2.02
H 0.28 2.35 -1.61
C -0.97 -1.47 0.78
H -1.19 2.21 1.10
N 2.84 1.23 1.05
H -0.42 1.29 -3.54
H -2.53 0.32 -2.74
C -0.31 -2.10 -1.51
H 1.05 -2.03 0.19
H -2.43 -1.68 -1.48
C -1.37 -0.36 -0.19
C -0.32 1.58 0.93
N 0.49 2.47 3.06
H -0.55 -1.11 1.72
O 1.47 2.55 3.78
C 0.62 1.61 1.87
H -0.05 -3.38 0.26
C -0.28 0.73 -0.29
C -1.50 -1.12 -1.52
C 3.27 -0.52 2.17
N 1.82 0.88 1.82
C -0.50 1.59 -1.53
N 2.04 -0.21 2.55
N -0.44 0.73 -2.70
C -1.56 -0.20 -2.73
C 0.03 -2.34 -0.02
H -2.31 0.11 0.08
H 0.53 -1.66 -2.04
N 3.77 0.35 1.26
O -0.57 3.04 3.22
H 3.81 -1.37 2.55
H -1.49 -0.79 -3.65
H 0.70 0.26 -0.39
H -1.86 -2.06 1.02

CN(/C=C\Oc1ccccc1)CS(C)(=O)=O, C11H15NO3S:

Vibrational wavenumbers, cm⁻¹: 26, 36, 42, 53, 98, 132, 156, 183, 190, 204, 236, 243, 266, 287, 336, 385, 420, 424, 443, 468, 505, 516, 528, 585, 622, 680, 702, 726, 736, 767, 777, 824, 840, 898, 907, 916, 938, 974, 982, 992, 1001, 1016, 1043, 1065, 1099, 1118, 1148, 1165, 1172, 1185, 1190, 1258, 1279, 1321, 1325, 1335, 1352, 1354, 1371, 1407, 1437, 1444, 1457, 1463, 1481, 1492, 1494, 1526, 1531, 1639, 1650, 1738, 3039, 3059, 3060, 3112, 3135, 3162, 3164, 3180, 3186, 3193, 3195, 3204, 3209, 3214, 3216
Zero-point energy: 6.815 eV
Entropy at 298.15 K (vibrations below 60 cm^-1 counted as 60): 534.2 J/(mol K)
Rotational constants (GHz): 0.866, 0.286, 0.248

31
CN(/C=C\Oc1ccccc1)CS(C)(=O)=O
O 1.57 -1.56 2.86
H -0.25 4.82 1.26
C -0.52 1.82 -0.27
H 1.44 0.33 0.83
H -0.88 -0.92 1.58
C -1.29 -1.58 -0.96
C -0.70 2.81 0.69
H -1.58 0.21 -2.01
H 1.43 3.51 -2.45
N -1.07 -2.41 0.13
H 2.89 -0.66 0.48
S 1.26 -1.93 1.51
H -1.76 -4.12 -0.82
H -1.10 -4.38 0.79
H 1.11 5.28 -0.75
C -0.11 4.05 0.52
H -1.31 2.59 1.56
O 1.75 -3.16 0.97
C 1.80 -0.62 0.45
H -0.83 -2.60 2.19
C 0.25 2.06 -1.40
H 0.00 -4.12 -0.56
H -1.54 -2.12 -1.86
C -0.54 -1.93 1.37
C 0.83 3.32 -1.57
C -1.30 -0.25 -1.07
C 0.66 4.31 -0.62
C -0.96 -3.83 -0.14
H 0.41 1.29 -2.13
O -1.11 0.61 -0.01
H 1.44 -0.81 -0.56